Bond lengths and angles, calculated (gas phase, atoms numbered as in the SMILES, hydrogens last)

CC(=O)[C@H]1C[C@H](N(C)C)C(=O)O1

bond: length (Å)
C1-C2: 1.500
C2=O3: 1.211
C2-C4: 1.516
C4-C5: 1.529
C5-C6: 1.523
C6-N7: 1.461
N7-C8: 1.457
N7-C9: 1.460
C6-C10: 1.531
C10=O11: 1.194
C10-O12: 1.358
O12-C4: 1.434
C1-H13: 1.089
C1-H14: 1.085
C1-H15: 1.090
C4-H16: 1.089
C5-H17: 1.092
C5-H18: 1.084
C6-H19: 1.098
C8-H20: 1.086
C8-H21: 1.088
C8-H22: 1.100
C9-H23: 1.088
C9-H24: 1.100
C9-H25: 1.085

angle: value (degrees)
C1-C2-O3: 123.6
C1-C2-C4: 118.3
O3-C2-C4: 118.1
C2-C4-C5: 111.7
C2-C4-O12: 111.2
C5-C4-O12: 104.6
C4-C5-C6: 101.7
C5-C6-N7: 111.9
C5-C6-C10: 100.5
N7-C6-C10: 109.2
C6-N7-C8: 110.6
C6-N7-C9: 111.7
C8-N7-C9: 108.3
C6-C10-O11: 128.5

CC(=O)[C@H]1C[C@H](S(C)(=O)=O)C(=O)O1

bond: length (Å)
C1-C2: 1.500
C2=O3: 1.209
C2-C4: 1.521
C4-C5: 1.526
C5-C6: 1.525
C6-S7: 1.796
S7-C8: 1.760
S7=O9: 1.431
S7=O10: 1.435
C6-C11: 1.521
C11=O12: 1.196
C11-O13: 1.346
O13-C4: 1.443
C1-H14: 1.090
C1-H15: 1.085
C1-H16: 1.089
C4-H17: 1.092
C5-H18: 1.088
C5-H19: 1.087
C6-H20: 1.087
C8-H21: 1.086
C8-H22: 1.088
C8-H23: 1.086

angle: value (degrees)
C1-C2-O3: 123.7
C1-C2-C4: 117.2
O3-C2-C4: 119.1
C2-C4-C5: 114.3
C2-C4-O13: 109.4
C5-C4-O13: 106.3
C4-C5-C6: 102.5
C5-C6-S7: 109.2
C5-C6-C11: 104.1
S7-C6-C11: 109.9
C6-S7-C8: 104.4
C6-S7-O9: 107.1
C6-S7-O10: 106.5
C8-S7-O9: 108.8

CC(=O)[C@H]1C[C@H](S)C(=O)O1

bond: length (Å)
C1-C2: 1.499
C2=O3: 1.210
C2-C4: 1.519
C4-C5: 1.527
C5-C6: 1.521
C6-S7: 1.820
C6-C8: 1.517
C8=O9: 1.194
C8-O10: 1.358
O10-C4: 1.436
C1-H11: 1.085
C1-H12: 1.089
C1-H13: 1.090
C4-H14: 1.094
C5-H15: 1.090
C5-H16: 1.086
C6-H17: 1.085
S7-H18: 1.339

angle: value (degrees)
C1-C2-O3: 123.7
C1-C2-C4: 118.0
O3-C2-C4: 118.3
C2-C4-C5: 113.7
C2-C4-O10: 110.8
C5-C4-O10: 105.7
C4-C5-C6: 101.9
C5-C6-S7: 109.6
C5-C6-C8: 103.1
S7-C6-C8: 108.3
C6-C8-O9: 127.8
C6-C8-O10: 109.4
O9-C8-O10: 122.7
C8-O10-C4: 110.5